# Bond lengths and angles (calculated, gas phase, atoms numbered as in the SMILES, hydrogens last)

## C#Cc1sncc1/C(=N/O)[Si](C)(C)C

bond: length (Å)
C1#C2: 1.208
C2-C3: 1.415
C3:S4: 1.713
S4:N5: 1.639
N5:C6: 1.318
C6:C7: 1.419
C7-C8: 1.478
C8=N9: 1.285
N9-O10: 1.404
C8-Si11: 1.913
Si11-C12: 1.861
Si11-C13: 1.864
Si11-C14: 1.865
C7:C3: 1.381
C1-H15: 1.062
C6-H16: 1.080
O10-H17: 0.960
C12-H18: 1.090
C12-H19: 1.091
C12-H20: 1.089
C13-H21: 1.092
C13-H22: 1.091
C13-H23: 1.088
C14-H24: 1.091
C14-H25: 1.092
C14-H26: 1.089

angle: value (degrees)
C1-C2-C3: 179.1
C2-C3-S4: 122.8
C2-C3-C7: 128.5
S4-C3-C7: 108.7
C3-S4-N5: 95.5
S4-N5-C6: 109.4
N5-C6-C7: 117.0
C6-C7-C8: 124.7
C6-C7-C3: 109.5
C8-C7-C3: 125.8
C7-C8-N9: 112.7
C7-C8-Si11: 122.3
N9-C8-Si11: 124.8
C8-N9-O10: 111.2

## C#Cc1sncc1/C(=N\O)[Si](C)(C)C

bond: length (Å)
C1#C2: 1.207
C2-C3: 1.415
C3:S4: 1.714
S4:N5: 1.640
N5:C6: 1.316
C6:C7: 1.422
C7-C8: 1.477
C8=N9: 1.286
N9-O10: 1.404
C8-Si11: 1.903
Si11-C12: 1.864
Si11-C13: 1.862
Si11-C14: 1.863
C7:C3: 1.381
C1-H15: 1.062
C6-H16: 1.080
O10-H17: 0.960
C12-H18: 1.091
C12-H19: 1.091
C12-H20: 1.090
C13-H21: 1.091
C13-H22: 1.090
C13-H23: 1.089
C14-H24: 1.091
C14-H25: 1.090
C14-H26: 1.091

angle: value (degrees)
C1-C2-C3: 178.5
C2-C3-S4: 122.2
C2-C3-C7: 129.0
S4-C3-C7: 108.8
C3-S4-N5: 95.4
S4-N5-C6: 109.5
N5-C6-C7: 117.0
C6-C7-C8: 124.9
C6-C7-C3: 109.4
C8-C7-C3: 125.7
C7-C8-N9: 122.8
C7-C8-Si11: 124.5
N9-C8-Si11: 112.6
C8-N9-O10: 113.0

## C#CC[C@H](C=C)N/C=C\CCO

bond: length (Å)
C1#C2: 1.206
C2-C3: 1.460
C3-C4: 1.544
C4-C5: 1.505
C5=C6: 1.330
C4-N7: 1.445
N7-C8: 1.388
C8=C9: 1.342
C9-C10: 1.501
C10-C11: 1.525
C11-O12: 1.421
C1-H13: 1.062
C3-H14: 1.091
C3-H15: 1.093
C4-H16: 1.093
C5-H17: 1.085
C6-H18: 1.081
C6-H19: 1.080
N7-H20: 1.010
C8-H21: 1.083
C9-H22: 1.081
C10-H23: 1.094
C10-H24: 1.092
C11-H25: 1.094
C11-H26: 1.089
O12-H27: 0.963

angle: value (degrees)
C1-C2-C3: 178.7
C2-C3-C4: 112.8
C3-C4-C5: 108.7
C3-C4-N7: 112.5
C5-C4-N7: 112.1
C4-C5-C6: 125.0
C4-N7-C8: 119.6
N7-C8-C9: 125.7
C8-C9-C10: 124.0
C9-C10-C11: 113.0
C10-C11-O12: 112.1

## C=CCNC(=S)N[S@](C)=O

bond: length (Å)
C1=C2: 1.331
C2-C3: 1.497
C3-N4: 1.444
N4-C5: 1.338
C5=S6: 1.654
C5-N7: 1.399
N7-S8: 1.719
S8-C9: 1.789
S8=O10: 1.471
C1-H11: 1.082
C1-H12: 1.080
C2-H13: 1.083
C3-H14: 1.091
C3-H15: 1.094
N4-H16: 1.012
N7-H17: 1.012
C9-H18: 1.087
C9-H19: 1.089
C9-H20: 1.087

angle: value (degrees)
C1-C2-C3: 126.5
C2-C3-N4: 112.1
C3-N4-C5: 123.2
N4-C5-S6: 126.1
N4-C5-N7: 113.1
S6-C5-N7: 120.8
C5-N7-S8: 117.9
N7-S8-C9: 93.3
N7-S8-O10: 106.4
C9-S8-O10: 106.7